Bond strengths, calculated (gas phase, 298.15 K, some bonds left out, machine-learned potential, ±0.5 kcal/mol)

C1CC2CCNC3NCCC23C1:

bond	radicals formed	bond dissociation enthalpy (kcal/mol)
C-H	[CH]1CCC2CCNC3NCCC123 + [H]	100.1
C-H	[CH]1CNC2NCCC23CCCC13 + [H]	99.1
C-H	[CH]1CC2CCNC3NCCC23C1 + [H]	98.2
C-H	[CH]1CNC2NCCC3CCCC132 + [H]	97.2
C-H	[CH]1CCC23CCNC2NCCC13 + [H]	96.9
N-H	C1CC2CC[N]C3NCCC23C1 + [H]	93.6
C-H	C1C[C]2CCNC3NCCC23C1 + [H]	93.0
C-H	[CH]1CC2CCCC23CCNC3N1 + [H]	92.7
N-H	C1CC2CCNC3[N]CCC23C1 + [H]	91.5
C-H	C1CC2CCN[C]3NCCC32C1 + [H]	90.8
C-H	[CH]1CC23CCCC2CCNC3N1 + [H]	89.7

C#CCOC(=O)C(N)OC:

bond	radicals formed	bond dissociation enthalpy (kcal/mol)
C-H	[C]#CCOC(=O)C(N)OC + [H]	133.7
C-C	[C]#C + [CH2]OC(=O)C(N)OC	121.4
N-H	C#CCOC(=O)C([NH])OC + [H]	103.7
C-O	C#CC[O] + COC(N)[C]=O	99.1
C-H	C#CCOC(=O)C(N)O[CH2] + [H]	96.8
C-H	C#C[CH]OC(=O)C(N)OC + [H]	87.8
C-C	C#CCO[C]=O + CO[CH]N	86.6
C-O	C#CCOC(=O)C(N)[O] + [CH3]	85.2
C-H	C#CCOC(=O)[C](N)OC + [H]	81.5
C-N	C#CCOC(=O)[CH]OC + [NH2]	79.3
C-O	C#C[CH2] + COC(N)C([O])=O	75.5
C-O	C#CCOC(=O)[CH]N + C[O]	69.1

NS(=O)(=O)c1ncns1:

bond	radicals formed	bond dissociation enthalpy (kcal/mol)
C-H	NS(=O)(=O)c1n[c]ns1 + [H]	114.5
N-H	[NH]S(=O)(=O)c1ncns1 + [H]	108.6
N-S	[NH2] + O=[S](=O)c1ncns1	79.6
C-S	N[S](=O)=O + [c]1ncns1	79.2

CCc1cc(C#N)cc(C(N)=O)c1:

bond	radicals formed	bond dissociation enthalpy (kcal/mol)
C-C	CCc1c[c]cc(C(N)=O)c1 + [C]#N	133.4
C-H	CCc1[c]c(C#N)cc(C(N)=O)c1 + [H]	114.5
C-H	CCc1cc(C#N)[c]c(C(N)=O)c1 + [H]	112.8
C-H	CCc1[c]c(C(N)=O)cc(C#N)c1 + [H]	111.6
N-H	CCc1cc(C#N)cc(C([NH])=O)c1 + [H]	111.0
C-C	[CH2]C + N#Cc1c[c]cc(C(N)=O)c1	103.8
C-H	[CH2]Cc1cc(C#N)cc(C(N)=O)c1 + [H]	102.1
C-C	CCc1c[c]cc(C#N)c1 + N[C]=O	100.5
C-N	CCc1cc([C]=O)cc(C#N)c1 + [NH2]	99.0
C-H	C[CH]c1cc(C#N)cc(C(N)=O)c1 + [H]	87.8
C-C	[CH3] + [CH2]c1cc(C#N)cc(C(N)=O)c1	78.5

CCC(Br)C#N:

bond	radicals formed	bond dissociation enthalpy (kcal/mol)
C-C	CC[CH]Br + [C]#N	114.5
C-H	[CH2]CC(Br)C#N + [H]	102.1
C-H	C[CH]C(Br)C#N + [H]	96.6
C-H	CC[C](Br)C#N + [H]	89.9
C-C	[CH3] + [CH2]C(Br)C#N	89.6
C-C	[CH2]C + N#C[CH]Br	82.4
C-Br	CC[CH]C#N + [Br]	58.4

CON1CCC(O)CC1:

bond	radicals formed	bond dissociation enthalpy (kcal/mol)
O-H	CON1CCC([O])CC1 + [H]	106.0
C-H	CON1C[CH]C(O)CC1 + [H]	100.8
C-H	[CH2]ON1CCC(O)CC1 + [H]	96.5
C-O	CON1CC[CH]CC1 + [OH]	95.7
C-H	CON1[CH]CC(O)CC1 + [H]	95.1
C-H	CON1CC[C](O)CC1 + [H]	94.4
N-O	C[O] + OC1CC[N]CC1	55.6
C-O	[CH3] + [O]N1CCC(O)CC1	54.0

C=CC(OCC=C[SiH3])[N+](=O)[O-]:

bond	radicals formed	bond dissociation enthalpy (kcal/mol)
C-H	[CH]=CC(OCC=C[SiH3])[N+](=O)[O-] + [H]	112.5
C-H	C=[C]C(OCC=C[SiH3])[N+](=O)[O-] + [H]	112.3
C-H	C=CC(OC[C]=C[SiH3])[N+](=O)[O-] + [H]	107.1
C-H	C=CC(OCC=[C][SiH3])[N+](=O)[O-] + [H]	103.4
C-Si	[CH]=CCOC(C=C)[N+](=O)[O-] + [SiH3]	97.9
C-C	[CH2]OC(C=C)[N+](=O)[O-] + [CH]=C[SiH3]	97.5
C-C	[CH]=C + O=[N+]([O-])[CH]OCC=C[SiH3]	95.0
Si-H	C=CC(OCC=C[SiH2])[N+](=O)[O-] + [H]	90.4
C-H	C=C[C](OCC=C[SiH3])[N+](=O)[O-] + [H]	83.2
C-H	C=CC(O[CH]C=C[SiH3])[N+](=O)[O-] + [H]	82.2
C-O	C=CC([O])[N+](=O)[O-] + [CH2]C=C[SiH3]	73.1
C-O	C=C[CH][N+](=O)[O-] + [O]CC=C[SiH3]	71.9
C-N	C=C[CH]OCC=C[SiH3] + O=[N+][O-]	44.3

CC(=O)ON1C=CCC1:

bond	radicals formed	bond dissociation enthalpy (kcal/mol)
C-H	CC(=O)ON1[C]=CCC1 + [H]	116.6
C-H	CC(=O)ON1C=[C]CC1 + [H]	116.4
C-H	[CH2]C(=O)ON1C=CCC1 + [H]	98.4
C-H	CC(=O)ON1[CH]CC=C1 + [H]	95.5
C-H	CC(=O)ON1C=C[CH]C1 + [H]	83.4
C-O	C[C]=O + [O]N1C=CCC1	61.4
N-O	CC([O])=O + C1=C[N]CC1	36.9